Calculated positions (pm), displacements from the relaxed shape (pm), forces (nN, ±0.014) and work on the way back, half of force times distance (zJ), distorted molecules. Atoms in the order of the SMILES, hydrogens last

# CC#CCC(=O)[C@H](O)CC#N

Positions:
C1 3.5 337.5 -110.4
C2 38.8 224.2 -23.9
C3 64.7 131.7 45.1
C4 93.7 16.8 133.2
C5 -19.4 -86.7 138.6
O6 -44.9 -147.3 243.2
C7 -98.4 -112.8 13.9
O8 -189.4 -219.3 40.9
C9 -9.8 -154.1 -105.7
C10 86.4 -254.2 -71.0
N11 164.6 -339.2 -38.6
H12 -77.4 319.2 -177.7
H13 88.0 369.3 -168.5
H14 -20.3 427.3 -44.7
H15 112.5 46.7 232.2
H16 175.7 -38.0 97.9
H17 -153.7 -20.0 -13.5
H18 -179.8 -246.4 127.9
H19 -76.3 -187.2 -185.5
H20 47.7 -63.4 -137.8

Displacements:
C1 -1.1 -2.8 -2.4
C2 3.0 -1.0 -0.2
C3 2.5 0.6 -1.9
C4 2.2 0.2 0.4
C5 0.9 -0.8 -0.7
O6 -0.3 -1.0 2.2
C7 2.2 3.4 0.3
O8 1.2 0.5 2.7
C9 -0.3 -2.1 -1.0
C10 0.8 3.4 -0.8
N11 2.0 -1.4 -0.2
H12 1.0 1.4 -3.0
H13 -2.6 1.5 0.1
H14 2.7 1.4 2.2
H15 -0.3 -1.1 -2.7
H16 -4.3 -1.8 1.6
H17 0.4 4.8 0.4
H18 -2.4 -0.8 -2.6
H19 -3.5 -1.2 0.9
H20 2.0 0.8 0.3

Forces:
C1 0.567 2.134 2.752
C2 -1.370 3.292 -3.048
C3 1.096 -3.772 2.934
C4 -3.150 0.423 -1.482
C5 0.155 -0.016 3.171
O6 0.711 1.458 -2.809
C7 -1.694 -1.797 0.091
O8 -0.294 2.334 -5.436
C9 -0.200 3.112 -0.112
C10 5.124 -6.559 2.186
N11 -4.436 5.096 -1.858
H12 -0.916 -0.450 -0.287
H13 0.755 -0.059 -0.533
H14 0.025 -1.806 -1.317
H15 0.480 0.664 1.953
H16 2.396 -1.077 -0.885
H17 0.533 -0.939 0.238
H18 0.825 -0.973 4.457
H19 0.306 0.009 0.031
H20 -0.915 -1.074 -0.045

Work:
C1 7
C2 3
C3 3
C4 4
C5 1
O6 4
C7 5
O8 7
C9 3
C10 10
N11 8
H12 0
H13 1
H14 3
H15 3
H16 5
H17 2
H18 6
H19 1
H20 1

Sum of the work: 76 zJ. Energy above the relaxed shape: 77 zJ

# O=C(CCO)/N=C/c1ccc([N+](=O)[O-])cc1

Positions:
O1 161.2 -114.3 258.7
C2 48.9 -60.1 238.6
C3 -40.2 -16.1 358.5
C4 49.2 -11.5 486.7
O5 66.5 -154.2 522.2
N6 -10.7 -48.3 107.9
C7 71.1 -2.1 24.8
C8 20.5 4.2 -117.8
C9 -112.9 -30.4 -152.0
C10 -141.3 -16.4 -288.5
C11 -60.0 42.4 -383.7
N12 -105.3 57.1 -502.2
O13 -226.1 34.2 -543.1
O14 -11.1 93.5 -606.1
C15 83.6 77.4 -343.7
C16 108.9 54.0 -208.2
H17 -70.6 74.4 342.0
H18 -115.7 -86.2 350.1
H19 121.8 48.5 475.1
H20 -23.3 26.1 556.3
H21 125.3 -177.9 447.3
H22 171.5 25.4 22.4
H23 -192.0 -51.6 -80.9
H24 -255.7 -33.0 -321.5
H25 132.5 124.1 -427.2
H26 217.4 80.0 -192.1

Displacements:
O1 2.1 -1.6 6.4
C2 -1.8 0.3 1.0
C3 -5.3 -3.8 7.1
C4 10.8 5.4 2.4
O5 -5.2 -5.4 0.4
N6 -1.4 -3.1 -2.4
C7 3.8 0.9 7.4
C8 -0.3 -8.5 3.0
C9 -2.1 -12.4 4.4
C10 11.3 -13.6 -1.0
C11 1.2 -0.9 -2.4
N12 0.1 -3.2 18.3
O13 -4.4 0.7 3.1
O14 12.0 -6.8 -4.6
C15 13.7 3.0 5.4
C16 -1.5 -4.6 9.0
H17 -1.0 -14.3 13.9
H18 8.0 -10.5 -4.3
H19 -5.8 2.5 -4.3
H20 2.8 3.7 -6.4
H21 -9.4 2.3 -9.0
H22 -0.1 2.6 -15.3
H23 -13.2 1.8 -0.7
H24 -2.2 -7.5 -3.4
H25 -4.5 14.3 -1.4
H26 5.2 -2.1 -3.0

Forces:
O1 -4.781 2.385 -1.613
C2 2.957 -1.886 2.281
C3 9.094 -4.978 -0.886
C4 -14.009 -10.559 0.039
O5 2.634 3.160 -1.488
N6 1.468 -0.349 4.609
C7 -3.819 -0.934 -6.874
C8 -2.208 -0.653 3.703
C9 2.478 1.471 -2.110
C10 -7.256 -0.133 0.579
C11 8.321 -1.202 11.332
N12 -2.679 2.347 -20.228
O13 5.311 1.037 3.320
O14 -5.109 -1.848 7.013
C15 -8.717 -1.846 -0.745
C16 5.486 2.299 -5.508
H17 -3.604 8.288 -2.060
H18 -2.899 -2.098 1.356
H19 9.551 5.900 -1.056
H20 0.367 0.479 1.551
H21 -0.523 -0.759 1.255
H22 2.943 0.709 2.374
H23 0.786 -0.476 -0.078
H24 4.633 0.263 1.036
H25 1.656 0.076 0.609
H26 -2.082 -0.689 1.590

Work:
O1 12
C2 2
C3 18
C4 104
O5 16
N6 6
C7 33
C8 -9
C9 16
C10 40
C11 8
N12 189
O13 6
O14 41
C15 64
C16 34
H17 72
H18 3
H19 18
H20 4
H21 4
H22 17
H23 6
H24 8
H25 4
H26 7

Sum of the work: 724 zJ. Energy above the relaxed shape: 750 zJ

# CC(=O)/N=C/CCO

Positions:
C1 -215.9 -99.7 -195.4
C2 -112.9 14.3 -156.0
O3 -100.6 105.5 -231.1
N4 -24.9 17.6 -52.8
C5 88.1 58.4 -26.9
C6 164.8 54.7 101.4
C7 80.9 26.8 217.2
O8 29.8 -108.3 222.5
H9 -244.7 -99.4 -279.9
H10 -254.9 -82.3 -123.3
H11 -145.9 -186.9 -175.1
H12 134.4 64.2 -110.7
H13 201.2 160.4 107.5
H14 245.0 -6.4 82.2
H15 4.2 108.8 236.7
H16 161.5 44.6 301.4
H17 -47.9 -108.1 147.9

Displacements:
C1 -23.6 -5.6 -5.7
C2 -12.3 -7.5 9.3
O3 -16.5 -7.7 11.2
N4 12.5 0.2 -15.3
C5 2.7 6.6 8.4
C6 1.0 -2.8 9.9
C7 0.1 -5.4 1.1
O8 3.8 -10.3 4.0
H9 -11.7 -10.6 10.3
H10 17.9 9.3 -6.8
H11 -7.4 0.8 0.1
H12 -2.3 -14.0 17.4
H13 -10.5 4.7 10.6
H14 0.2 9.3 -2.4
H15 2.3 1.1 13.4
H16 17.7 3.5 -3.0
H17 -12.1 -7.2 3.1

Forces:
C1 26.828 -5.813 -1.177
C2 3.075 -0.738 -5.079
O3 -1.454 4.824 -3.666
N4 -8.228 -4.620 7.417
C5 -0.742 -2.450 3.803
C6 -4.010 5.693 -3.259
C7 1.550 0.540 5.636
O8 -3.952 2.153 -4.116
H9 -6.469 1.311 -16.947
H10 -17.547 3.412 23.714
H11 -2.147 0.549 -0.514
H12 7.322 2.380 -8.468
H13 0.265 -1.152 0.496
H14 3.064 -2.575 0.069
H15 1.028 -2.034 -0.836
H16 -3.187 -1.523 -1.202
H17 4.605 0.043 4.129

Work:
C1 297
C2 40
O3 27
N4 109
C5 -7
C6 26
C7 -2
O8 27
H9 56
H10 222
H11 -8
H12 99
H13 1
H14 12
H15 6
H16 29
H17 22

Sum of the work: 955 zJ. Energy above the relaxed shape: 960 zJ

# N#Cc1ccc([C@H]2C[C@H]2C(F)F)cc1

Positions:
N1 527.1 93.3 23.1
C2 416.1 65.1 27.0
C3 277.0 29.3 37.2
C4 219.0 -76.0 -38.4
C5 90.3 -106.8 -27.5
C6 7.6 -32.8 52.3
C7 -139.8 -72.5 59.9
C8 -256.4 29.3 72.1
C9 -234.8 -48.2 -49.6
C10 -184.2 18.6 -169.0
F11 -285.0 91.3 -232.9
F12 -136.9 -65.5 -256.1
C13 55.6 64.8 125.3
C14 190.6 100.7 124.0
H15 287.4 -136.8 -99.7
H16 51.7 -191.1 -87.7
H17 -156.9 -172.2 117.5
H18 -213.9 135.8 73.5
H19 -332.9 12.7 141.4
H20 -309.1 -129.6 -75.0
H21 -104.9 98.8 -153.9
H22 -6.8 119.9 193.1
H23 230.8 186.7 177.5

Displacements:
N1 0.5 1.6 -0.2
C2 1.7 1.7 -2.5
C3 1.5 0.7 -0.1
C4 -6.6 1.2 0.7
C5 -0.8 3.0 3.9
C6 2.9 5.3 0.5
C7 -0.5 3.7 -0.3
C8 -10.5 1.1 -2.9
C9 -0.3 0.3 4.0
C10 1.2 -5.0 4.9
F11 3.0 2.8 2.3
F12 -0.9 -0.4 8.8
C13 -0.4 -2.0 -2.6
C14 0.1 0.1 2.9
H15 -4.6 -4.4 4.2
H16 -0.3 -0.4 4.0
H17 0.6 -2.2 6.5
H18 0.5 4.2 1.0
H19 -2.4 4.9 2.7
H20 0.2 -6.3 0.6
H21 2.4 2.3 -1.5
H22 3.0 -2.3 -0.3
H23 0.9 4.8 -2.7

Forces:
N1 2.315 0.626 -0.180
C2 -2.892 -0.978 0.218
C3 -1.916 0.539 0.739
C4 6.455 0.432 -0.316
C5 -2.393 -3.139 -2.414
C6 -5.936 -3.771 -1.553
C7 0.044 -2.720 3.368
C8 5.207 3.540 0.518
C9 -2.768 -2.781 -1.925
C10 0.334 6.275 -0.207
F11 0.148 -1.032 0.511
F12 1.004 -2.771 -2.355
C13 2.638 5.174 4.154
C14 1.966 -0.344 -1.879
H15 -0.811 0.645 0.312
H16 0.155 1.007 0.797
H17 0.568 2.972 -1.807
H18 -1.601 -2.484 -0.340
H19 -1.646 -0.657 0.928
H20 1.522 1.602 0.494
H21 -1.303 -1.765 0.696
H22 -0.614 0.226 0.112
H23 -0.479 -0.591 0.130

Work:
N1 -1
C2 4
C3 1
C4 21
C5 8
C6 19
C7 6
C8 26
C9 4
C10 16
F11 1
F12 10
C13 11
C14 3
H15 -1
H16 -1
H17 9
H18 6
H19 -2
H20 5
H21 4
H22 1
H23 2

Sum of the work: 151 zJ. Energy above the relaxed shape: 149 zJ